# Geometry and vibrations (computed, gas phase, Å, at the energy minimum)

## C[C@@H](O)[C@@H](O)C(F)(F)F, C4H7F3O2

Frequencies (harmonic, cm-1): 64, 124, 187, 240, 267, 293, 316, 355, 377, 430, 497, 536, 538, 582, 610, 748, 823, 880, 954, 1041, 1110, 1136, 1161, 1180, 1218, 1282, 1296, 1315, 1364, 1420, 1436, 1440, 1445, 1501, 1512, 3051, 3076, 3084, 3132, 3142, 3751, 3817
Zero-point energy: 75.4 kcal/mol
Entropy at 298.15 K (vibrations below 60 cm^-1 counted as 60): 387.0 J/(mol K)
Rotational constants (GHz): 2.236, 1.432, 1.170

16
C4H7F3O2
O 0.5716 -0.0806 2.0800
F -1.2398 1.5735 0.4563
H 0.8548 1.7044 -0.4424
H -0.2156 -1.4216 -1.7366
F -2.0830 0.2379 1.9195
C 0.8747 -0.2396 -0.2951
H 1.6890 -0.9472 -0.1404
C -1.4030 0.2763 0.7814
H 1.0657 -0.4054 -2.4135
F -2.1765 -0.2701 -0.1662
H -0.4646 0.3136 -1.9017
H -0.3261 -1.5172 0.9666
O 1.4932 1.0369 -0.1756
H 1.1558 0.6499 1.8416
C -0.0707 -0.4588 0.8954
C 0.2746 -0.4518 -1.6693

## C[C@@H](O)[C@@H](O)C(F)F, C4H8F2O2

Frequencies (harmonic, cm-1): 63, 107, 181, 240, 265, 285, 351, 393, 405, 456, 484, 546, 571, 659, 865, 956, 1011, 1078, 1106, 1126, 1134, 1155, 1173, 1254, 1298, 1324, 1376, 1387, 1402, 1418, 1454, 1471, 1495, 1514, 3018, 3036, 3059, 3136, 3140, 3149, 3815, 3837
Zero-point energy: 80.3 kcal/mol
Entropy at 298.15 K (vibrations below 60 cm^-1 counted as 60): 379.5 J/(mol K)
Rotational constants (GHz): 2.717, 1.674, 1.228

16
C4H8F2O2
C 0.7747 -0.3695 0.4856
H -0.1727 -0.4150 2.1663
F -2.5427 0.3461 -0.9842
C -0.5064 -0.5954 -0.3087
H 2.0079 0.2086 -1.1838
O 0.4584 0.1812 1.7533
C -1.2850 0.6807 -0.5641
H 2.6880 0.5651 0.4103
H -2.1564 -1.5478 0.0845
H 1.3872 1.5647 -0.2375
C 1.7734 0.5504 -0.1771
H -0.2719 -1.0402 -1.2810
F -0.7103 1.3802 -1.5719
O -1.2873 -1.4699 0.4852
H 1.2210 -1.3608 0.6143
H -1.3777 1.3217 0.3089

## C[C@@H](O)[C@H](O)C(F)F, C4H8F2O2

Frequencies (harmonic, cm-1): 71, 118, 190, 228, 234, 292, 313, 397, 429, 438, 556, 562, 662, 753, 821, 932, 1003, 1040, 1085, 1112, 1122, 1167, 1178, 1270, 1304, 1333, 1373, 1397, 1409, 1418, 1440, 1459, 1498, 1508, 3051, 3053, 3071, 3124, 3135, 3144, 3750, 3831
Zero-point energy: 80.4 kcal/mol
Entropy at 298.15 K (vibrations below 60 cm^-1 counted as 60): 377.2 J/(mol K)
Rotational constants (GHz): 2.871, 1.461, 1.416

16
C4H8F2O2
C -0.0706 -1.0466 -1.6116
H 1.0906 2.1345 0.6456
H -0.4642 1.8315 1.4363
H -1.8768 -0.1662 0.3189
O -1.6964 0.3029 -0.5052
H -0.7098 -1.0614 -2.4916
O -0.2452 -0.7794 1.4935
F -0.2912 -2.2067 -0.9202
C 0.4516 0.0830 0.5963
H 1.4548 -0.3037 0.4024
H 0.0260 1.0288 -1.2958
F 1.2288 -1.0712 -2.0048
H -0.1556 -1.6798 1.1710
C 0.5351 1.4345 1.2675
C -0.3162 0.1615 -0.7283
H 1.0392 1.3383 2.2259

## C[C@@H](O)[C@@H](O)C=O, C4H8O3

Frequencies (harmonic, cm-1): 79, 119, 211, 249, 264, 325, 364, 432, 496, 542, 616, 724, 822, 898, 962, 988, 1078, 1092, 1166, 1180, 1262, 1298, 1324, 1373, 1397, 1408, 1448, 1457, 1493, 1517, 1770, 2984, 3008, 3019, 3052, 3131, 3140, 3710, 3804
Zero-point energy: 77.5 kcal/mol
Entropy at 298.15 K (vibrations below 60 cm^-1 counted as 60): 359.6 J/(mol K)
Rotational constants (GHz): 3.954, 1.995, 1.770

15
C4H8O3
H -2.2306 -0.3874 -0.4434
H 1.5684 -1.2916 0.6051
H -0.9939 -0.7203 -1.6708
H -0.6044 -1.1056 1.3338
H -1.6199 -2.0283 -0.6780
C 0.6667 1.3503 -0.6977
C 0.1083 0.7222 0.5569
O 1.0610 0.8017 1.5858
O 1.7453 1.8952 -0.6974
H -0.8000 1.2800 0.8235
H 0.0467 1.3146 -1.6036
C -0.2614 -0.7469 0.3581
O 0.8846 -1.4704 -0.0477
C -1.3435 -0.9768 -0.6725
H 1.7727 1.3632 1.2478

## C[C@@H](O)[C@H](O)C=O, C4H8O3

Frequencies (harmonic, cm-1): 85, 125, 224, 245, 265, 308, 358, 399, 487, 526, 672, 726, 826, 900, 964, 1005, 1028, 1110, 1130, 1197, 1257, 1301, 1345, 1360, 1396, 1415, 1426, 1446, 1499, 1507, 1776, 2979, 2991, 3046, 3057, 3125, 3141, 3707, 3795
Zero-point energy: 77.4 kcal/mol
Entropy at 298.15 K (vibrations below 60 cm^-1 counted as 60): 358.9 J/(mol K)
Rotational constants (GHz): 4.767, 1.861, 1.666

15
C4H8O3
H -0.9631 0.5808 -1.2430
H 1.1737 -0.2586 -2.2694
H -1.3403 0.1106 1.7491
H -2.2782 -0.6609 0.4662
C -1.7229 0.2368 0.7376
C -0.5775 0.4756 -0.2266
O 0.1029 1.6854 0.0513
O 0.9966 -0.7860 1.0679
C 1.5029 -0.4475 -1.2362
O 2.6728 -0.4774 -0.9397
H -0.0992 -1.6050 -0.4824
C 0.4228 -0.6778 -0.2085
H -2.3997 1.0876 0.7192
H 0.5564 1.5554 0.8905
H 1.9530 -0.8191 0.9241

## C[C@@H](O)[C@@H](O)CC#N, C5H9NO2

Frequencies (harmonic, cm-1): 73, 109, 130, 214, 243, 273, 357, 369, 381, 401, 457, 516, 560, 647, 835, 891, 948, 958, 1016, 1077, 1100, 1138, 1162, 1236, 1259, 1298, 1302, 1368, 1402, 1408, 1434, 1455, 1475, 1495, 1516, 2294, 3017, 3030, 3050, 3077, 3128, 3133, 3142, 3810, 3813
Zero-point energy: 88.6 kcal/mol
Entropy at 298.15 K (vibrations below 60 cm^-1 counted as 60): 384.8 J/(mol K)
Rotational constants (GHz): 3.964, 1.218, 1.082

17
C5H9NO2
H 1.3134 -0.1976 -0.8762
H -0.1334 -2.3282 -0.7936
H -0.1946 0.6594 1.6348
C 0.6861 0.2537 1.1390
C -0.9766 -1.7416 -0.4303
O 0.4312 1.6748 -0.8150
C -0.8296 -0.2888 -0.8171
C 1.8615 1.0285 1.5263
H 1.2373 2.1309 -0.5581
H -1.8897 -2.1431 -0.8623
O -1.9118 0.4200 -0.2415
C 0.4926 0.3281 -0.3787
N 2.7928 1.6779 1.7468
H -1.7945 1.3452 -0.4767
H -1.0450 -1.8476 0.6511
H -0.8616 -0.1935 -1.9072
H 0.8219 -0.7781 1.4589